Computed effects of one substituent (isolated molecules, 298.15 K, ±2 kJ/mol):

**Bond dissociation enthalpy**

substituent: molecule; product; bond dissociation enthalpy (kJ/mol)
cyano: N#CCNC(=O)CC#N; N#C[CH]C(=O)NCC#N + [H]; 384.3
methoxy: COCNC(=O)CC#N; COCNC(=O)[CH]C#N + [H]; 383.1
aminomethyl: N#CCC(=O)NCCN; N#C[CH]C(=O)NCCN + [H]; 382.7
nitro: N#CCC(=O)NC[N+](=O)[O-]; N#C[CH]C(=O)NC[N+](=O)[O-] + [H]; 383.6
methylthio: CSCNC(=O)CC#N; CSCNC(=O)[CH]C#N + [H]; 382.9
ethynyl: C#CCNC(=O)CC#N; C#CCNC(=O)[CH]C#N + [H]; 382.6
mercapto: N#CCC(=O)NCS; N#C[CH]C(=O)NCS + [H]; 383.0
vinyl: C=CCNC(=O)CC#N; C=CCNC(=O)[CH]C#N + [H]; 383.6
acetoxy: CC(=O)OCNC(=O)CC#N; CC(=O)OCNC(=O)[CH]C#N + [H]; 382.3
benzyl: N#CCC(=O)NCCc1ccccc1; N#C[CH]C(=O)NCCc1ccccc1 + [H]; 384.0
ethyl: CCCNC(=O)CC#N; CCCNC(=O)[CH]C#N + [H]; 383.4
dimethylamino: CN(C)CNC(=O)CC#N; CN(C)CNC(=O)[CH]C#N + [H]; 383.4

amino: COC(=O)N1CCC(N)CC1=O; COC(=O)N1[CH]CC(N)CC1=O + [H]; 395.5
H: COC(=O)N1CCCCC1=O; COC(=O)N1[CH]CCCC1=O + [H]; 395.1
bromo: COC(=O)N1CCC(Br)CC1=O; COC(=O)N1[CH]CC(Br)CC1=O + [H]; 395.8
ethynyl: C#CC1CCN(C(=O)OC)C(=O)C1; C#CC1C[CH]N(C(=O)OC)C(=O)C1 + [H]; 395.1
carbamoyl: COC(=O)N1CCC(C(N)=O)CC1=O; COC(=O)N1[CH]CC(C(N)=O)CC1=O + [H]; 394.1
carboxy: COC(=O)N1CCC(C(=O)O)CC1=O; COC(=O)N1[CH]CC(C(=O)O)CC1=O + [H]; 395.3
acetyl: COC(=O)N1CCC(C(C)=O)CC1=O; COC(=O)N1[CH]CC(C(C)=O)CC1=O + [H]; 395.4
ethyl: CCC1CCN(C(=O)OC)C(=O)C1; CCC1C[CH]N(C(=O)OC)C(=O)C1 + [H]; 396.1
methoxycarbonyl: COC(=O)C1CCN(C(=O)OC)C(=O)C1; COC(=O)C1C[CH]N(C(=O)OC)C(=O)C1 + [H]; 395.2
isopropyl: COC(=O)N1CCC(C(C)C)CC1=O; COC(=O)N1[CH]CC(C(C)C)CC1=O + [H]; 394.6
benzyl: COC(=O)N1CCC(Cc2ccccc2)CC1=O; COC(=O)N1[CH]CC(Cc2ccccc2)CC1=O + [H]; 396.0
methylthio: COC(=O)N1CCC(SC)CC1=O; COC(=O)N1[CH]CC(SC)CC1=O + [H]; 395.1

**Hydrogenation of the C=O bond with [H][H]**

substituent: molecule; product; reaction enthalpy (kJ/mol)
isopropyl: CC(C)c1cccc(C(=O)CN(C)C)c1; CC(C)c1cccc(C(O)CN(C)C)c1; -66.0
amino: CN(C)CC(=O)c1cccc(N)c1; CN(C)CC(O)c1cccc(N)c1; -67.3
bromo: CN(C)CC(=O)c1cccc(Br)c1; CN(C)CC(O)c1cccc(Br)c1; -69.8
H: CN(C)CC(=O)c1ccccc1; CN(C)CC(O)c1ccccc1; -67.6
cyano: CN(C)CC(=O)c1cccc(C#N)c1; CN(C)CC(O)c1cccc(C#N)c1; -71.1
hydroxymethyl: CN(C)CC(=O)c1cccc(CO)c1; CN(C)CC(O)c1cccc(CO)c1; -67.7
carbamoyl: CN(C)CC(=O)c1cccc(C(N)=O)c1; CN(C)CC(O)c1cccc(C(N)=O)c1; -67.2
hydroxy: CN(C)CC(=O)c1cccc(O)c1; CN(C)CC(O)c1cccc(O)c1; -68.6
methylsulfonyl: CN(C)CC(=O)c1cccc(S(C)(=O)=O)c1; CN(C)CC(O)c1cccc(S(C)(=O)=O)c1; -70.1
carboxy: CN(C)CC(=O)c1cccc(C(=O)O)c1; CN(C)CC(O)c1cccc(C(=O)O)c1; -68.8
aminomethyl: CN(C)CC(=O)c1cccc(CN)c1; CN(C)CC(O)c1cccc(CN)c1; -66.6
methylthio: CSc1cccc(C(=O)CN(C)C)c1; CSc1cccc(C(O)CN(C)C)c1; -62.7